# Proton affinities (computed, gas phase, 298.15 K, ±0.4 kcal/mol)

## COCC=CCF

{"ion_formed": "C[OH+]CC=CCF", "atom": "O", "proton_affinity_kcal_per_mol": 194.6}

## COCC=CCl

{"ion_formed": "C[OH+]CC=CCl", "atom": "O", "proton_affinity_kcal_per_mol": 195.3}

## COCC=CF

{"ion_formed": "C[OH+]CC=CF", "atom": "O", "proton_affinity_kcal_per_mol": 194.2}

## COCC=CN(C)C

{"ion_formed": "COCC=C[NH+](C)C", "atom": "N", "proton_affinity_kcal_per_mol": 224.2}

## COCC=CO

{"ion_formed": "C[OH+]CC=CO", "atom": "O", "proton_affinity_kcal_per_mol": 200.9}

## COCC=CP(C)C

{"ion_formed": "COCC=C[PH+](C)C", "atom": "P", "proton_affinity_kcal_per_mol": 232.5}
{"ion_formed": "C[OH+]CC=CP(C)C", "atom": "O", "proton_affinity_kcal_per_mol": 198.4}